## Electron affinities of radicals (computed, isolated molecules, 298.15 K, machine-learned potential, ±2 kJ/mol)

radical: anion | electron affinity (kJ/mol)
[O]C(=O)CC1NC(=O)NC1=O: O=C([O-])CC1NC(=O)NC1=O | 410
O=C(O)[CH]C1NC(=O)NC1=O: O=C(O)[CH-]C1NC(=O)NC1=O | 260
O=C(O)C[C]1NC(=O)NC1=O: O=C(O)C[c-]1[nH]c(=O)[nH]c1=O | 236
O=C(O)CC1[N]C(=O)NC1=O: O=C(O)CC1[N-]C(=O)NC1=O | 372
O=C(O)CC1NC(=O)[N]C1=O: O=C(O)CC1NC(=O)[N-]C1=O | 451
[NH]Cc1cccc(C(F)F)c1: [NH-]Cc1cccc(C(F)F)c1 | 121
N#C[C]1CSCS1: N#C[C-]1CSCS1 | 203
O=C[C](CCO)CC1CCC1: O=C[C-](CCO)CC1CCC1 | 207
[O]CCC(C=O)CC1CCC1: O=CC(CC[O-])CC1CCC1 | 230
[O]C(=O)c1ccc(C(F)(F)F)s1: O=C([O-])c1ccc(C(F)(F)F)s1 | 402
CN=C([CH]C(C)=O)CCl: CN=C([CH-]C(C)=O)CCl | 256
[CH2]C(=O)CC(CCl)=NC: [CH2-]C(=O)CC(CCl)=NC | 228
CCC([O])CSC: CCC([O-])CSC | 218
[NH]C1CCCCOC1: [NH-]C1CCCCOC1 | 101
[CH2]C(=O)NC=C=Cc1ccc(C)cc1: [CH2-]C(=O)NC=C=Cc1ccc(C)cc1 | 192
CC(=O)[N]C=C=Cc1ccc(C)cc1: CC(=O)[N-]C=C=Cc1ccc(C)cc1 | 259
[N-]=[N+]=CCc1ccc([NH])cc1: [N-]=[N+]=CCc1ccc([NH-])cc1 | 172